# Calculated enthalpies of isomers of C13H11N3 (isolated molecules, 298.15 K, ±0.7 kcal/mol)

isomer: ΔH relative to the lowest isomer listed (kcal/mol)
- N#Cc1cc(CN)cc(-c2ccccc2)n1: 24.9
- c1ccc2c(Cc3ccncn3)[nH]cc2c1: 23.1
- Nc1ccc2nc(-c3ccccc3)[nH]c2c1: 2.2
- Nc1nc2ccc(-c3ccccc3)cc2[nH]1: 0.0